Calculated effects of one substituent (isolated molecules, 298.15 K, ±0.6 kcal/mol):

Bond dissociation enthalpy:

{"substituent": "H", "molecule": "NC(=O)CC(=O)c1ccccc1", "product": "[CH2]C(N)=O + O=[C]c1ccccc1", "bond_dissociation_enthalpy_kcal_per_mol": 81.5}
{"substituent": "methyl", "molecule": "Cc1cccc(C(=O)CC(N)=O)c1", "product": "Cc1cccc([C]=O)c1 + [CH2]C(N)=O", "bond_dissociation_enthalpy_kcal_per_mol": 81.6}
{"substituent": "aminomethyl", "molecule": "NCc1cccc(C(=O)CC(N)=O)c1", "product": "NCc1cccc([C]=O)c1 + [CH2]C(N)=O", "bond_dissociation_enthalpy_kcal_per_mol": 81.6}
{"substituent": "hydroxymethyl", "molecule": "NC(=O)CC(=O)c1cccc(CO)c1", "product": "[CH2]C(N)=O + O=[C]c1cccc(CO)c1", "bond_dissociation_enthalpy_kcal_per_mol": 81.6}
{"substituent": "methoxycarbonyl", "molecule": "COC(=O)c1cccc(C(=O)CC(N)=O)c1", "product": "COC(=O)c1cccc([C]=O)c1 + [CH2]C(N)=O", "bond_dissociation_enthalpy_kcal_per_mol": 81.7}
{"substituent": "ethynyl", "molecule": "C#Cc1cccc(C(=O)CC(N)=O)c1", "product": "C#Cc1cccc([C]=O)c1 + [CH2]C(N)=O", "bond_dissociation_enthalpy_kcal_per_mol": 81.7}
{"substituent": "ethyl", "molecule": "CCc1cccc(C(=O)CC(N)=O)c1", "product": "CCc1cccc([C]=O)c1 + [CH2]C(N)=O", "bond_dissociation_enthalpy_kcal_per_mol": 81.7}
{"substituent": "amino", "molecule": "NC(=O)CC(=O)c1cccc(N)c1", "product": "[CH2]C(N)=O + Nc1cccc([C]=O)c1", "bond_dissociation_enthalpy_kcal_per_mol": 81.7}
{"substituent": "carboxy", "molecule": "NC(=O)CC(=O)c1cccc(C(=O)O)c1", "product": "[CH2]C(N)=O + O=[C]c1cccc(C(=O)O)c1", "bond_dissociation_enthalpy_kcal_per_mol": 81.8}
{"substituent": "hydroxy", "molecule": "NC(=O)CC(=O)c1cccc(O)c1", "product": "[CH2]C(N)=O + O=[C]c1cccc(O)c1", "bond_dissociation_enthalpy_kcal_per_mol": 81.8}
{"substituent": "acetoxy", "molecule": "CC(=O)Oc1cccc(C(=O)CC(N)=O)c1", "product": "CC(=O)Oc1cccc([C]=O)c1 + [CH2]C(N)=O", "bond_dissociation_enthalpy_kcal_per_mol": 81.9}
{"substituent": "bromo", "molecule": "NC(=O)CC(=O)c1cccc(Br)c1", "product": "[CH2]C(N)=O + O=[C]c1cccc(Br)c1", "bond_dissociation_enthalpy_kcal_per_mol": 81.9}
{"substituent": "mercapto", "molecule": "NC(=O)CC(=O)c1cccc(S)c1", "product": "[CH2]C(N)=O + O=[C]c1cccc(S)c1", "bond_dissociation_enthalpy_kcal_per_mol": 81.9}
{"substituent": "chloro", "molecule": "NC(=O)CC(=O)c1cccc(Cl)c1", "product": "[CH2]C(N)=O + O=[C]c1cccc(Cl)c1", "bond_dissociation_enthalpy_kcal_per_mol": 81.9}
{"substituent": "fluoro", "molecule": "NC(=O)CC(=O)c1cccc(F)c1", "product": "[CH2]C(N)=O + O=[C]c1cccc(F)c1", "bond_dissociation_enthalpy_kcal_per_mol": 81.9}
{"substituent": "methoxy", "molecule": "COc1cccc(C(=O)CC(N)=O)c1", "product": "COc1cccc([C]=O)c1 + [CH2]C(N)=O", "bond_dissociation_enthalpy_kcal_per_mol": 81.9}
{"substituent": "dimethylamino", "molecule": "CN(C)c1cccc(C(=O)CC(N)=O)c1", "product": "CN(C)c1cccc([C]=O)c1 + [CH2]C(N)=O", "bond_dissociation_enthalpy_kcal_per_mol": 81.9}
{"substituent": "isopropyl", "molecule": "CC(C)c1cccc(C(=O)CC(N)=O)c1", "product": "CC(C)c1cccc([C]=O)c1 + [CH2]C(N)=O", "bond_dissociation_enthalpy_kcal_per_mol": 82.0}
{"substituent": "cyclopropyl", "molecule": "NC(=O)CC(=O)c1cccc(C2CC2)c1", "product": "[CH2]C(N)=O + O=[C]c1cccc(C2CC2)c1", "bond_dissociation_enthalpy_kcal_per_mol": 82.0}
{"substituent": "trifluoromethyl", "molecule": "NC(=O)CC(=O)c1cccc(C(F)(F)F)c1", "product": "[CH2]C(N)=O + O=[C]c1cccc(C(F)(F)F)c1", "bond_dissociation_enthalpy_kcal_per_mol": 82.0}
{"substituent": "formyl", "molecule": "NC(=O)CC(=O)c1cccc(C=O)c1", "product": "[CH2]C(N)=O + O=[C]c1cccc(C=O)c1", "bond_dissociation_enthalpy_kcal_per_mol": 82.1}
{"substituent": "vinyl", "molecule": "C=Cc1cccc(C(=O)CC(N)=O)c1", "product": "C=Cc1cccc([C]=O)c1 + [CH2]C(N)=O", "bond_dissociation_enthalpy_kcal_per_mol": 82.2}
{"substituent": "tert-butyl", "molecule": "CC(C)(C)c1cccc(C(=O)CC(N)=O)c1", "product": "CC(C)(C)c1cccc([C]=O)c1 + [CH2]C(N)=O", "bond_dissociation_enthalpy_kcal_per_mol": 82.2}
{"substituent": "nitro", "molecule": "NC(=O)CC(=O)c1cccc([N+](=O)[O-])c1", "product": "[CH2]C(N)=O + O=[C]c1cccc([N+](=O)[O-])c1", "bond_dissociation_enthalpy_kcal_per_mol": 82.2}
{"substituent": "cyano", "molecule": "N#Cc1cccc(C(=O)CC(N)=O)c1", "product": "N#Cc1cccc([C]=O)c1 + [CH2]C(N)=O", "bond_dissociation_enthalpy_kcal_per_mol": 82.2}
{"substituent": "phenyl", "molecule": "NC(=O)CC(=O)c1cccc(-c2ccccc2)c1", "product": "[CH2]C(N)=O + O=[C]c1cccc(-c2ccccc2)c1", "bond_dissociation_enthalpy_kcal_per_mol": 82.2}
{"substituent": "acetamido", "molecule": "CC(=O)Nc1cccc(C(=O)CC(N)=O)c1", "product": "CC(=O)Nc1cccc([C]=O)c1 + [CH2]C(N)=O", "bond_dissociation_enthalpy_kcal_per_mol": 82.2}
{"substituent": "methylthio", "molecule": "CSc1cccc(C(=O)CC(N)=O)c1", "product": "CSc1cccc([C]=O)c1 + [CH2]C(N)=O", "bond_dissociation_enthalpy_kcal_per_mol": 82.3}
{"substituent": "acetyl", "molecule": "CC(=O)c1cccc(C(=O)CC(N)=O)c1", "product": "CC(=O)c1cccc([C]=O)c1 + [CH2]C(N)=O", "bond_dissociation_enthalpy_kcal_per_mol": 82.4}
{"substituent": "methylsulfonyl", "molecule": "CS(=O)(=O)c1cccc(C(=O)CC(N)=O)c1", "product": "CS(=O)(=O)c1cccc([C]=O)c1 + [CH2]C(N)=O", "bond_dissociation_enthalpy_kcal_per_mol": 82.8}
{"substituent": "carbamoyl", "molecule": "NC(=O)CC(=O)c1cccc(C(N)=O)c1", "product": "[CH2]C(N)=O + NC(=O)c1cccc([C]=O)c1", "bond_dissociation_enthalpy_kcal_per_mol": 83.4}

Deprotonation enthalpy:

{"substituent": "2-oxopropyl", "molecule": "CC(=O)CCOCOCC(=O)O", "product": "CC(=O)CCOCO[CH-]C(=O)O", "deprotonation_enthalpy_kcal_per_mol": 359.1}
{"substituent": "carboxymethyl", "molecule": "O=C(O)CCOCOCC(=O)O", "product": "O=C(O)[CH-]OCOCCC(=O)O", "deprotonation_enthalpy_kcal_per_mol": 362.9}
{"substituent": "dimethylphosphino", "molecule": "CP(C)COCOCC(=O)O", "product": "CP(C)COCO[CH-]C(=O)O", "deprotonation_enthalpy_kcal_per_mol": 363.9}
{"substituent": "2-furyl", "molecule": "O=C(O)COCOCc1ccco1", "product": "O=C(O)[CH-]OCOCc1ccco1", "deprotonation_enthalpy_kcal_per_mol": 364.1}
{"substituent": "trimethylsilyl", "molecule": "C[Si](C)(C)COCOCC(=O)O", "product": "C[Si](C)(C)COCO[CH-]C(=O)O", "deprotonation_enthalpy_kcal_per_mol": 366.2}
{"substituent": "H", "molecule": "COCOCC(=O)O", "product": "COCO[CH-]C(=O)O", "deprotonation_enthalpy_kcal_per_mol": 367.2}

Hydrogenation of the C=O bond with [H][H]:

{"substituent": "dimethylamino", "molecule": "CC#CCC(=O)CN(C)C", "product": "CC#CCC(O)CN(C)C", "reaction_enthalpy_kcal_per_mol": -18.6}
{"substituent": "methoxymethyl", "molecule": "CC#CCC(=O)CCOC", "product": "CC#CCC(O)CCOC", "reaction_enthalpy_kcal_per_mol": -17.7}
{"substituent": "amino", "molecule": "CC#CCC(=O)CN", "product": "CC#CCC(O)CN", "reaction_enthalpy_kcal_per_mol": -17.4}
{"substituent": "cyclopropyl", "molecule": "CC#CCC(=O)CC1CC1", "product": "CC#CCC(O)CC1CC1", "reaction_enthalpy_kcal_per_mol": -16.4}
{"substituent": "H", "molecule": "CC#CCC(C)=O", "product": "CC#CCC(C)O", "reaction_enthalpy_kcal_per_mol": -16.2}
{"substituent": "hydroxymethyl", "molecule": "CC#CCC(=O)CCO", "product": "CC#CCC(O)CCO", "reaction_enthalpy_kcal_per_mol": -16.0}
{"substituent": "dihydroxyboryl", "molecule": "CC#CCC(=O)CB(O)O", "product": "CC#CCC(O)CB(O)O", "reaction_enthalpy_kcal_per_mol": -15.1}